Computed positions (Å), relaxed molecules. Atoms in the order of the SMILES, hydrogens last

## O=C(O)[C@H](Cc1ccccc1)CC(F)F

Bonds of each atom but hydrogen, with their lengths:
O1: C2 1.205
C2: O1 1.205, O3 1.347, C4 1.508
O3: C2 1.347, H16 0.966
C4: C2 1.508, C5 1.544, C12 1.521, H17 1.092
C5: C4 1.544, C6 1.504, H18 1.093, H19 1.090
C6: C5 1.504, C7 1.392, C11 1.395
C7: C6 1.392, C8 1.392, H20 1.083
C8: C7 1.392, C9 1.389, H21 1.082
C9: C8 1.389, C10 1.392, H22 1.079
C10: C9 1.392, C11 1.390, H23 1.080
C11: C6 1.395, C10 1.390, H24 1.082
C12: C4 1.521, C13 1.504, H25 1.089, H26 1.091
C13: C12 1.504, F14 1.365, F15 1.359, H27 1.087
F14: C13 1.365
F15: C13 1.359

Double bond: O1=C2
Aromatic bonds: C6:C7, C6:C11, C7:C8, C8:C9, C9:C10, C10:C11

{"atoms": ["O", "C", "O", "C", "C", "C", "C", "C", "C", "C", "C", "C", "C", "F", "F", "H", "H", "H", "H", "H", "H", "H", "H", "H", "H", "H", "H"],
 "positions": [[2.64, 0.507, -2.487], [1.913, -0.357, -2.066], [1.75, -1.537, -2.694], [1.061, -0.262, -0.825], [-0.408, -0.071, -1.261], [-1.358, -0.107, -0.096], [-1.95, 1.058, 0.385], [-2.803, 1.021, 1.484], [-3.075, -0.187, 2.114], [-2.492, -1.358, 1.638], [-1.64, -1.316, 0.541], [1.526, 0.869, 0.08], [2.919, 0.671, 0.612], [2.992, -0.506, 1.299], [3.212, 1.662, 1.495], [2.302, -1.506, -3.486], [1.137, -1.216, -0.299], [-0.496, 0.885, -1.783], [-0.662, -0.858, -1.971], [-1.74, 2.002, -0.103], [-3.254, 1.935, 1.846], [-3.737, -0.218, 2.966], [-2.703, -2.302, 2.119], [-1.193, -2.23, 0.172], [0.857, 0.951, 0.935], [1.508, 1.814, -0.465], [3.693, 0.66, -0.151]]}

## C#C/C(=C\Oc1ccccc1)C1CC1

Bonds of each atom but hydrogen, with their lengths:
C1: C2 1.208, H15 1.062
C2: C1 1.208, C3 1.427
C3: C2 1.427, C4 1.341, C12 1.488
C4: C3 1.341, O5 1.359, H16 1.081
O5: C4 1.359, C6 1.374
C6: O5 1.374, C7 1.391, C11 1.390
C7: C6 1.391, C8 1.388, H17 1.080
C8: C7 1.388, C9 1.394, H18 1.080
C9: C8 1.394, C10 1.389, H19 1.079
C10: C9 1.389, C11 1.392, H20 1.082
C11: C6 1.390, C10 1.392, H21 1.079
C12: C3 1.488, C13 1.501, C14 1.503, H22 1.083
C13: C12 1.501, C14 1.505, H23 1.079, H24 1.080
C14: C12 1.503, C13 1.505, H25 1.079, H26 1.079

Double bond: C3=C4
Triple bond: C1#C2
Aromatic bonds: C6:C7, C6:C11, C7:C8, C8:C9, C9:C10, C10:C11

{"atoms": ["C", "C", "C", "C", "O", "C", "C", "C", "C", "C", "C", "C", "C", "C", "H", "H", "H", "H", "H", "H", "H", "H", "H", "H", "H", "H"],
 "positions": [[0.183, 3.875, 0.225], [0.282, 2.805, -0.326], [0.39, 1.574, -1.039], [0.6, 0.414, -0.399], [0.776, 0.362, 0.948], [0.425, -0.808, 1.577], [1.114, -1.112, 2.746], [0.787, -2.264, 3.447], [-0.217, -3.113, 2.985], [-0.902, -2.79, 1.821], [-0.592, -1.633, 1.111], [0.292, 1.628, -2.523], [-0.298, 0.489, -3.302], [-1.059, 1.78, -3.164], [0.098, 4.809, 0.723], [0.694, -0.524, -0.929], [1.892, -0.444, 3.085], [1.322, -2.505, 4.354], [-0.465, -4.011, 3.53], [-1.693, -3.434, 1.461], [-1.146, -1.367, 0.224], [1.096, 2.17, -3.005], [-0.669, -0.364, -2.756], [0.143, 0.258, -4.26], [-1.14, 2.422, -4.027], [-1.913, 1.782, -2.504]]}

## CC/C=N/C(=O)CN(C)C

Bonds of each atom but hydrogen, with their lengths:
C1: C2 1.517, H11 1.088, H12 1.088, H13 1.089
C2: C1 1.517, C3 1.492, H14 1.094, H15 1.093
C3: C2 1.492, N4 1.269, H16 1.095
N4: C3 1.269, C5 1.403
C5: N4 1.403, O6 1.210, C7 1.514
O6: C5 1.210
C7: C5 1.514, N8 1.452, H17 1.090, H18 1.099
N8: C7 1.452, C9 1.451, C10 1.453
C9: N8 1.451, H19 1.101, H20 1.089, H21 1.089
C10: N8 1.453, H22 1.090, H23 1.100, H24 1.089

Double bonds: C3=N4, C5=O6

{"atoms": ["C", "C", "C", "N", "C", "O", "C", "N", "C", "C", "H", "H", "H", "H", "H", "H", "H", "H", "H", "H", "H", "H", "H", "H"],
 "positions": [[-1.019, 2.075, -2.685], [0.401, 2.014, -2.156], [0.745, 0.73, -1.478], [-0.093, -0.212, -1.337], [0.323, -1.401, -0.719], [1.128, -2.154, -1.217], [-0.396, -1.691, 0.582], [-0.117, -0.66, 1.566], [-1.036, -0.761, 2.684], [1.257, -0.76, 2.029], [-1.193, 1.291, -3.419], [-1.207, 3.039, -3.154], [-1.737, 1.934, -1.879], [1.128, 2.167, -2.959], [0.588, 2.819, -1.44], [1.766, 0.634, -1.095], [-1.467, -1.694, 0.377], [-0.094, -2.692, 0.919], [-0.965, -1.73, 3.202], [-0.818, 0.026, 3.404], [-2.058, -0.632, 2.332], [1.944, -0.68, 1.187], [1.455, -1.716, 2.535], [1.467, 0.052, 2.723]]}

## C=C(C)c1ccnc(CO)n1

Bonds of each atom but hydrogen, with their lengths:
C1: C2 1.337, H12 1.079, H13 1.081
C2: C1 1.337, C3 1.500, C4 1.480
C3: C2 1.500, H14 1.092, H15 1.090, H16 1.086
C4: C2 1.480, C5 1.397, N11 1.339
C5: C4 1.397, C6 1.382, H17 1.078
C6: C5 1.382, N7 1.334, H18 1.082
N7: C6 1.334, C8 1.333
C8: N7 1.333, C9 1.507, N11 1.329
C9: C8 1.507, O10 1.402, H19 1.092, H20 1.094
O10: C9 1.402, H21 0.966
N11: C4 1.339, C8 1.329

Double bond: C1=C2
Aromatic bonds: C4:C5, C4:N11, C5:C6, C6:N7, N7:C8, C8:N11

{"atoms": ["C", "C", "C", "C", "C", "C", "N", "C", "C", "O", "N", "H", "H", "H", "H", "H", "H", "H", "H", "H", "H"],
 "positions": [[-1.103, 2.47, 0.187], [-1.472, 1.24, -0.186], [-2.86, 0.937, -0.668], [-0.499, 0.126, -0.126], [-0.844, -1.172, -0.512], [0.133, -2.146, -0.423], [1.366, -1.883, 0.013], [1.601, -0.617, 0.358], [2.99, -0.301, 0.849], [3.817, -1.433, 0.889], [0.738, 0.393, 0.311], [-0.099, 2.662, 0.533], [-1.806, 3.29, 0.149], [-2.85, 0.54, -1.685], [-3.348, 0.196, -0.034], [-3.464, 1.839, -0.663], [-1.832, -1.416, -0.868], [-0.071, -3.17, -0.707], [2.905, 0.143, 1.843], [3.415, 0.461, 0.189], [3.283, -2.163, 0.551]]}